**Calculated isomers of C16H17N (gas phase, 298.15 K, ±0.012 eV)**

isomer: relative enthalpy (eV)
c1ccc([C@@H]2CC[C@H](c3ccncc3)C2)cc1: 0.000
c1ccc([C@@H]2CC[C@@H](c3ccncc3)C2)cc1: 0.002